# Computed bonds broken and formed (gas phase, 298.15 K, bond dissociation enthalpies in kJ/mol, from a machine-learned potential, ±3 kJ/mol)

COC(=O)c1ncccc1C(F)(F)F + hydrogen peroxide (OO) -> COC(=O)c1ncccc1O + OC(F)(F)F; broken C-C in COC(=O)c1ncccc1C(F)(F)F 444, O-O in hydrogen peroxide (OO) 210; formed C-O in COC(=O)c1ncccc1O 499, C-O in OC(F)(F)F 480; ΔH 654 - 979 = -325 kJ/mol